Tautomers (computed, gas phase, 298.15 K, machine-learned potential, ±1.5 kJ/mol):

tautomer A: tautomer B; ΔH (A to B) (kJ/mol); ΔG (A to B) (kJ/mol)
CC(=O)OCC=NCF: C=C(O)OCC=NCF; 110.3; 110.3
CC(C=O)C(F)F: CC(=CO)C(F)F; 22.9; 21.4
O=C(O)CSCCO: OCCSC=C(O)O; 75.0; 76.2